Proton affinities (calculated, gas phase, 298.15 K, ±1.8 kJ/mol):

CNC(=O)NCN

ion formed,atom,proton affinity (kJ/mol)
CNC(=[OH+])NCN,O,949.1
CNC(=O)NC[NH3+],N,944.9

CSC1=NCCO1

ion formed,atom,proton affinity (kJ/mol)
CSC1=[NH+]CCO1,N,945.2
C[SH+]C1=NCCO1,S,786.2
CSC1=NCC[OH+]1,O,764.9

C=CN1CCNCC1

ion formed,atom,proton affinity (kJ/mol)
C=CN1CC[NH2+]CC1,N,934.9
C=C[NH+]1CCNCC1,N,934.4

CCCC=CS

ion formed,atom,proton affinity (kJ/mol)
CCCC=C[SH2+],S,796.9

CP(C)C=CC#N

ion formed,atom,proton affinity (kJ/mol)
C[PH+](C)C=CC#N,P,910.9
CP(C)C=CC#[NH+],N,828.1

OB(O)CCCl

ion formed,atom,proton affinity (kJ/mol)
OB([OH2+])CCCl,O,779.4

NCNC(=O)CS

ion formed,atom,proton affinity (kJ/mol)
[NH3+]CNC(=O)CS,N,918.1
NCNC(=[OH+])CS,O,887.5

OB(O)c1ncc[nH]1

ion formed,atom,proton affinity (kJ/mol)
OB(O)c1[nH]cc[nH+]1,N,941.7